Computed electron affinities of radicals (gas phase, 298.15 K, ±0.5 kcal/mol)

radical: anion; electron affinity (kcal/mol)
[S]CC=CCC1CC1: [S-]CC=CCC1CC1; 49.5
C=CCOC(=O)[N]CS(C)(=O)=O: C=CCOC(=O)[N-]CS(C)(=O)=O; 83.7
C=CCOC(=O)N[CH]S(C)(=O)=O: C=CCOC(=O)N[CH-]S(C)(=O)=O; 47.3
[CH2]S(=O)(=O)CNC(=O)OCC=C: C=CCOC(=O)NCS([CH2-])(=O)=O; 57.8
C=C[CH]C(=O)C(=O)P(C)C: C=C[CH-]C(=O)C(=O)P(C)C; 55.7
NCC[N]S(=O)(=O)c1cccc(C(=O)O)c1: NCC[N-]S(=O)(=O)c1cccc(C(=O)O)c1; 79.3
NCCNS(=O)(=O)c1cccc(C([O])=O)c1: NCCNS(=O)(=O)c1cccc(C(=O)[O-])c1; 97.8
N#C[CH]C(=O)C(O)C(=O)O: N#C[CH-]C(=O)C(O)C(=O)O; 84.8
N#CCC(=O)[C](O)C(=O)O: N#CCC(=O)[C-](O)C(=O)O; 72.4
N#CCC(=O)C(O)C([O])=O: N#CCC(=O)C(O)C(=O)[O-]; 110.0
[NH]C(=O)C1C(=O)NC(=O)C1C(=O)O: [NH-]C(=O)C1C(=O)NC(=O)C1C(=O)O; 95.8
NC(=O)[C]1C(=O)NC(=O)C1C(=O)O: NC(=O)[C-]1C(=O)NC(=O)C1C(=O)O; 84.3
NC(=O)C1C(=O)[N]C(=O)C1C(=O)O: NC(=O)C1C(=O)[N-]C(=O)C1C(=O)O; 118.7
NC(=O)C1[C](C(=O)O)C(=O)NC1=O: NC(=O)C1C(=O)NC(=O)[C-]1C(=O)O; 85.9
NC(=O)C1C(=O)NC(=O)C1C([O])=O: NC(=O)C1C(=O)NC(=O)C1C(=O)[O-]; 100.9